Geometry (calculated, isolated molecules, Å, at the energy minimum)

CN1CC[C@@H](C(=O)[C@@H]2CCS[C@H]3CCCC[C@@H]32)C1, C15H25NOS

43
C15H25NOS
N -0.2172 -2.9477 3.0137
C 1.5969 2.8048 -2.5076
H 2.5248 2.7682 -3.0808
H -0.3173 4.1822 -1.0447
H -0.8752 1.8715 -1.9563
H -1.7617 -3.7131 4.1887
H 1.1664 -1.5563 -2.3405
H 1.2317 -2.5386 1.5676
H -1.2798 -1.8494 -1.8160
C 0.1503 -0.7367 0.0925
H -0.8970 -1.4988 4.3879
C 1.1807 1.3886 -2.1227
H -1.3423 -4.6873 2.7809
C 0.0507 2.2990 -0.0751
H -0.7148 0.2343 2.2402
C -1.0461 -0.8029 2.2939
H -1.5366 -1.9689 0.5202
C -0.8863 -0.8837 -2.1482
H 0.8302 3.2316 -3.1624
H -1.6535 0.1934 -0.4725
H 0.8059 1.8600 0.5829
H 0.1945 -1.7609 -3.7979
C 1.7603 3.6856 -1.2738
C -0.6399 -1.6226 1.0350
H 0.0220 -3.7310 1.0698
H 0.6467 -1.1528 3.6003
H 1.9688 0.9243 -1.5292
C -1.4773 -3.6686 3.1391
C 0.4756 3.7126 -0.4546
C 0.3859 -1.1024 -2.9519
H -1.6402 -0.4281 -2.7923
S 1.0034 0.4396 -3.6573
C -0.3532 -1.5596 3.4471
H 2.5743 3.2957 -0.6562
O 1.3591 -0.6477 0.1662
C -0.1167 1.4104 -1.3103
H -2.1283 -0.7966 2.4133
C -0.6714 0.0315 -0.9292
H -2.3080 -3.2165 2.5779
C 0.1752 -2.8000 1.6129
H -0.8908 2.3221 0.4813
H 0.6073 4.3194 0.4424
H 2.0427 4.6954 -1.5744

Rotational constants (GHz): 0.714, 0.223, 0.187

CN1CC[C@@H](C(=O)[C@H]2CCS[C@@H]3CCCC[C@@H]23)C1, C15H25NOS

43
C15H25NOS
S 1.2791 -3.3333 1.9423
H 0.5172 -0.7613 -2.1740
C 0.8981 2.7655 0.2138
C 1.0798 -0.3923 0.4966
H 1.6462 2.9968 -0.5409
C 1.5624 -0.6070 1.9392
H -1.3545 -4.6196 -1.9134
C 0.1420 -2.7774 0.6205
H -2.0181 2.3063 0.5204
H 2.1672 0.2501 2.2455
H 1.7675 -2.1205 -0.5772
C -1.4438 2.5038 -0.3965
C -1.1024 -3.7019 -1.3807
H -0.3689 3.9288 1.5343
N -1.0270 3.8994 -0.4759
C -0.3568 -2.7361 -2.2907
C -0.1627 0.4925 0.5229
O -1.1084 0.2129 1.2299
H -2.8931 4.6853 -0.9673
H -0.9510 -2.4962 -3.1734
C -2.1152 4.8175 -0.2171
C 0.0378 3.9902 0.5110
H 0.1855 1.4268 -1.3405
H 3.1708 -1.9420 1.3702
H 1.8542 0.1336 -0.0691
H -0.7479 -2.3478 1.0855
H 1.4157 2.4070 1.1035
H 0.6956 -0.6526 2.5988
H 0.5796 4.9303 0.4149
C -0.2427 -4.0289 -0.1674
C 2.3588 -1.8874 2.0962
H -0.9691 -0.9753 -1.2587
H -0.7522 -4.7293 0.4968
C -0.1288 1.7319 -0.3422
H -2.0442 -3.2467 -1.0610
H 2.7950 -1.9550 3.0913
H -2.0622 2.2353 -1.2522
H 0.5648 -3.2089 -2.6425
C 0.7981 -1.7169 -0.2633
C -0.0257 -1.4588 -1.5310
H -2.5608 4.6577 0.7771
H -1.7553 5.8436 -0.2748
H 0.6754 -4.5202 -0.5011

Rotational constants (GHz): 0.706, 0.214, 0.181

CN1CC[C@@](/C=C/S(=O)(=O)c2ncc(F)[nH]2)(NNC(F)F)[C@@H](Cl)C1, C12H17ClF3N5O2S

41
C12H17ClF3N5O2S
C 0.4459 1.3091 1.4042
C -1.0250 0.3938 4.7214
C 0.8632 -0.0727 0.9240
C -1.2532 -0.3826 -5.2173
N 1.5817 0.7199 -1.2132
N -0.0743 -0.8557 -3.3919
F 2.5488 2.7500 -0.9172
C 2.5992 1.6074 -1.6396
H -1.9801 -0.0723 4.4331
H 1.5067 -1.9414 1.7951
S -2.1072 -1.3371 -1.5856
C 1.3209 -0.9167 2.1193
H 2.3253 -0.8894 -0.2608
H 3.6185 1.2275 -1.5656
N -0.0740 0.4266 3.6278
N 1.9716 0.0369 -0.0386
H -3.1335 -0.5983 -4.2236
H -0.6375 -1.4402 2.7930
C -0.5847 1.2176 2.5181
C -0.2235 -0.8466 0.2130
F 2.3372 1.9250 -2.9294
C -1.3565 -0.9233 -3.1256
O -3.4591 -0.8777 -1.7219
Cl 2.8711 -0.3426 2.7906
H 0.9477 -0.3683 -5.2278
C -1.2116 -0.3110 -0.5022
H -0.8071 2.2179 2.8892
H 1.3404 1.8105 1.7717
N -2.1273 -0.6353 -4.2080
F -1.6965 -0.0726 -6.4165
H -0.0874 -1.9228 0.1490
H 0.6064 -1.4875 4.0544
H 1.2619 0.1157 -1.9670
O -1.8289 -2.7041 -1.2804
H -1.4449 0.7423 -0.5634
H 0.0665 1.8933 0.5677
H -1.2271 1.4096 5.0564
C 0.2493 -0.9172 3.1979
H -0.6050 -0.1666 5.5551
C 0.0112 -0.5128 -4.7227
H -1.5292 0.7920 2.1372

Rotational constants (GHz): 0.304, 0.130, 0.103

CN1CC[C@@](/C=C\S(=O)(=O)c2ncc(F)[nH]2)(NNC(F)F)[C@H](Cl)C1, C12H17ClF3N5O2S

41
C12H17ClF3N5O2S
C 3.4571 2.9007 1.8959
C -2.9551 -4.6846 1.7211
H 0.2163 -0.8693 -1.8034
C 1.5131 2.8697 0.5027
N -2.2410 -4.0676 0.7467
O -0.9808 -2.3809 -1.0659
C -0.4082 0.4639 0.5549
S -2.0186 -1.6376 -0.4059
F -1.5931 1.5745 -4.3777
Cl 1.9113 -1.6306 0.2405
N 0.3234 0.1385 -1.8401
C 0.6254 0.6914 -0.5270
C -3.8022 -3.7647 2.2722
H -0.1248 2.6820 -0.8863
H 0.8566 2.8619 1.3902
H 4.4183 2.4251 2.0820
H -4.5101 -3.9004 3.0682
F -2.7596 -5.9593 1.9813
H 1.9447 0.6745 1.9815
C 2.5888 0.8276 1.0990
H 1.7009 3.9171 0.2655
N -3.6196 -2.5622 1.6331
C 0.8362 2.2117 -0.6868
N 2.7860 2.2329 0.7964
O -3.0612 -1.0439 -1.1854
C -2.6931 -2.7823 0.7355
N -0.7960 0.7539 -2.4538
H 1.4606 2.3488 -1.5703
H -1.5274 -4.4496 0.1471
C 1.9911 0.1235 -0.1055
H -2.0767 -0.3366 1.5444
F -0.5510 -0.3244 -4.4868
C -0.5693 0.8808 -3.8377
H -1.6776 0.2739 -2.2857
C -1.4202 -0.3982 0.6843
H 2.6546 0.2309 -0.9603
H 2.8665 2.8680 2.8243
H 0.3771 1.3745 -4.0362
H 3.5541 0.3740 1.3205
H 3.6311 3.9433 1.6361
H -0.3276 1.1490 1.3916

Rotational constants (GHz): 0.262, 0.135, 0.105

CN1CC[C@@](CO)(OCc2nnsn2)OC[C@@H]1C=O, C10H16N4O4S

35
C10H16N4O4S
N 0.7427 -4.8622 -0.0087
N -0.7466 -5.0537 1.9153
C 0.7782 -2.3941 -0.0008
O 3.0004 3.0855 -0.6940
H -1.9170 3.7582 -1.5385
H 0.8509 -0.1022 -1.4902
C -0.9319 3.4106 -1.8423
H -1.2419 0.5198 -1.7367
H -1.3015 -2.1623 2.4311
H -1.4914 1.2875 1.2100
H 0.7371 -1.2920 2.4540
S 0.0637 -6.0360 0.8701
C 1.3266 0.6280 -0.8366
H 1.5953 -2.0101 0.6123
C 0.9066 2.0364 -1.2277
C -0.1735 -0.3179 0.7672
H 2.4057 0.5630 -0.9684
H -0.2454 4.2563 -1.7906
H 1.1351 2.1117 -2.3044
O -1.3228 -1.2372 2.7093
O -0.3049 -1.4912 -0.0369
H -2.2561 -0.1351 0.5153
C -1.4019 1.2279 -0.9127
N -0.5009 -3.8201 1.6031
N -0.4812 2.3594 -0.9473
H -0.9798 3.0813 -2.8910
H 1.1621 -2.5435 -1.0099
H 0.0197 0.2766 2.8015
C 1.8086 3.0408 -0.5209
O 1.0617 0.3142 0.5220
H -2.4020 1.6372 -1.0528
C -0.1302 -0.6538 2.2570
H 1.2925 3.7189 0.1808
C -1.3936 0.5246 0.4378
C 0.3359 -3.7264 0.5236

Rotational constants (GHz): 0.808, 0.161, 0.153

CN1CC[C@@](CO)(OCc2nnsn2)OC[C@H]1C=O, C10H16N4O4S

35
C10H16N4O4S
H 0.3990 -0.8684 3.9101
N 0.0399 -2.8864 2.1168
C -0.6942 1.6295 0.5954
O 0.7985 -0.2321 0.0711
H -2.7875 -1.1936 -2.2066
C -0.2924 -0.9627 -0.4722
N -1.4569 0.9025 -1.6660
C 0.8863 -0.7022 2.9518
C -1.7167 -1.3901 -2.3933
C -0.7639 -0.3689 -1.7953
H 0.2916 2.0511 -1.2934
C 1.7302 1.5536 1.2295
O -0.0142 0.1250 2.2272
C -0.7272 1.9121 -0.9000
N 2.2718 -2.4387 1.8463
H -2.3349 2.3311 -2.9147
H -0.8215 1.6542 -3.5572
C 1.0983 -2.0307 2.2886
H 1.8517 -0.2265 3.1017
O 2.9024 0.7793 1.3328
H 0.0753 -1.9684 -0.6723
S 2.0238 -3.9004 1.2019
O -1.3447 -2.3721 -2.9842
C 0.4550 0.7320 1.0412
H -0.6092 2.5682 1.1454
H 1.6336 2.1299 2.1490
N 0.3989 -3.9749 1.5180
H 0.1159 -0.3013 -2.4547
H -1.1068 -1.0308 0.2509
C -1.7396 1.4243 -2.9975
H -1.2568 2.8511 -1.0580
H -1.6358 1.1719 0.8948
H 2.8399 0.0804 0.6745
H -2.3103 0.6973 -3.5740
H 1.8007 2.2549 0.3922

Rotational constants (GHz): 0.483, 0.283, 0.207